## Bond lengths and angles (computed, isolated molecules, atoms numbered as in the SMILES, hydrogens last)

### FC(F)/N=C/C=C/OC(F)(F)F

bond: length (Å)
F1-C2: 1.348
C2-F3: 1.364
C2-N4: 1.419
N4=C5: 1.275
C5-C6: 1.449
C6=C7: 1.332
C7-O8: 1.373
O8-C9: 1.355
C9-F10: 1.332
C9-F11: 1.332
C9-F12: 1.313

angle: value (degrees)
F1-C2-F3: 106.3
F1-C2-N4: 108.5
F3-C2-N4: 114.3
C2-N4-C5: 118.2
N4-C5-C6: 120.4
C5-C6-C7: 119.7
C6-C7-O8: 119.9
C7-O8-C9: 115.7
O8-C9-F10: 111.9
O8-C9-F11: 111.8
O8-C9-F12: 107.8
F10-C9-F11: 107.2
F10-C9-F12: 109.1
F11-C9-F12: 109.1

### FC(F)/N=C/C=C\OC(F)(F)F

bond: length (Å)
F1-C2: 1.348
C2-F3: 1.363
C2-N4: 1.420
N4=C5: 1.276
C5-C6: 1.452
C6=C7: 1.333
C7-O8: 1.378
O8-C9: 1.354
C9-F10: 1.332
C9-F11: 1.314
C9-F12: 1.331

angle: value (degrees)
F1-C2-F3: 106.4
F1-C2-N4: 108.4
F3-C2-N4: 114.4
C2-N4-C5: 118.1
N4-C5-C6: 119.4
C5-C6-C7: 123.6
C6-C7-O8: 120.3
C7-O8-C9: 115.6
O8-C9-F10: 111.8
O8-C9-F11: 107.8
O8-C9-F12: 111.9
F10-C9-F11: 109.1
F10-C9-F12: 107.2
F11-C9-F12: 109.1

### C[C@H]1CC(=O)N(C(N)=O)C1

bond: length (Å)
C1-C2: 1.516
C2-C3: 1.527
C3-C4: 1.512
C4=O5: 1.216
C4-N6: 1.379
N6-C7: 1.411
C7-N8: 1.347
C7=O9: 1.214
N6-C10: 1.461
C10-C2: 1.530

angle: value (degrees)
C1-C2-C3: 114.9
C1-C2-C10: 113.4
C3-C2-C10: 102.8
C2-C3-C4: 104.3
C3-C4-O5: 126.6
C3-C4-N6: 107.2
O5-C4-N6: 126.2
C4-N6-C7: 127.6
C4-N6-C10: 112.6
C7-N6-C10: 119.3
N6-C7-N8: 114.8
N6-C7-O9: 119.7
N8-C7-O9: 125.5
N6-C10-C2: 103.2

### COP(=O)(OC)OCS

bond: length (Å)
C1-O2: 1.437
O2-P3: 1.570
P3=O4: 1.461
P3-O5: 1.566
O5-C6: 1.436
P3-O7: 1.577
O7-C8: 1.432
C8-S9: 1.797

angle: value (degrees)
C1-O2-P3: 117.4
O2-P3-O4: 115.7
O2-P3-O5: 102.2
O2-P3-O7: 103.9
O4-P3-O5: 116.5
O4-P3-O7: 114.4
O5-P3-O7: 102.3
P3-O5-C6: 118.0
P3-O7-C8: 118.6
O7-C8-S9: 113.6

### NCc1cc[nH]c1Cl

bond: length (Å)
N1-C2: 1.467
C2-C3: 1.497
C3:C4: 1.428
C4:C5: 1.372
C5:N6: 1.371
N6:C7: 1.365
C7-Cl8: 1.709
C7:C3: 1.372

angle: value (degrees)
N1-C2-C3: 115.4
C2-C3-C4: 128.0
C2-C3-C7: 126.5
C4-C3-C7: 105.5
C3-C4-C5: 108.3
C4-C5-N6: 107.8
C5-N6-C7: 108.7
N6-C7-Cl8: 120.6
N6-C7-C3: 109.7
Cl8-C7-C3: 129.7

### O=C(C(=O)c1ccco1)c1ccc([N+](=O)[O-])cc1

bond: length (Å)
O1=C2: 1.213
C2-C3: 1.533
C3=O4: 1.215
C3-C5: 1.454
C5:C6: 1.369
C6:C7: 1.421
C7:C8: 1.361
C8:O9: 1.348
C2-C10: 1.491
C10:C11: 1.396
C11:C12: 1.389
C12:C13: 1.384
C13-N14: 1.472
N14=O15: 1.221
N14-O16: 1.221
C13:C17: 1.388
C17:C18: 1.384
O9:C5: 1.362
C18:C10: 1.398

angle: value (degrees)
O1-C2-C3: 119.0
O1-C2-C10: 121.9
C3-C2-C10: 119.0
C2-C3-O4: 119.9
C2-C3-C5: 116.4
O4-C3-C5: 123.6
C3-C5-C6: 133.3
C3-C5-O9: 116.5
C6-C5-O9: 110.2
C5-C6-C7: 106.1
C6-C7-C8: 105.8
C7-C8-O9: 111.3
C8-O9-C5: 106.6
C2-C10-C11: 122.7